# Computed reaction enthalpies from bond strengths (isolated molecules, 298.15 K, bond dissociation enthalpies in kJ/mol, from a machine-learned potential, ±2 kJ/mol)

CCc1nc([N+](=O)[O-])co1 + Cl (hydrogen chloride) -> O=[N+]([O-])c1coc(CCCl)n1 + [H][H] (hydrogen); broken C-H in CCc1nc([N+](=O)[O-])co1 428.5, Cl-H in Cl (hydrogen chloride) 431.1; formed C-Cl in O=[N+]([O-])c1coc(CCCl)n1 351.6, H-H in [H][H] (hydrogen) 435.4; ΔH 859.6 - 787.0 = 72.6 kJ/mol

CC(=O)OCN(C=O)CC1CCC1 + [H][H] (hydrogen) -> CN(C=O)CC1CCC1 + CC(=O)O (acetic acid); broken C-O in CC(=O)OCN(C=O)CC1CCC1 355.1, H-H in [H][H] (hydrogen) 435.4; formed C-H in CN(C=O)CC1CCC1 388.5, O-H in CC(=O)O (acetic acid) 457.3; ΔH 790.5 - 845.8 = -55.3 kJ/mol